Bond dissociation enthalpies of CCCC(N)CS(C)(=O)=O (computed, gas phase, 298.15 K, machine-learned potential, ±2 kJ/mol)

bond: radicals formed; bond dissociation enthalpy (kJ/mol)
C-H: [CH2]S(=O)(=O)CC(N)CCC + hydrogen atom, [H]; 437.0
C-H: [CH2]CCC(N)CS(C)(=O)=O + hydrogen atom, [H]; 425.0
C-H: CCCC(N)[CH]S(C)(=O)=O + hydrogen atom, [H]; 424.4
N-H: CCCC([NH])CS(C)(=O)=O + hydrogen atom, [H]; 420.2
C-H: CC[CH]C(N)CS(C)(=O)=O + hydrogen atom, [H]; 414.3
C-H: C[CH]CC(N)CS(C)(=O)=O + hydrogen atom, [H]; 409.1
C-C: ethyl radical, [CH2]C + [CH2]C(N)CS(C)(=O)=O; 375.1
C-C: methyl radical, [CH3] + [CH2]CC(N)CS(C)(=O)=O; 370.5
C-H: CCC[C](N)CS(C)(=O)=O + hydrogen atom, [H]; 367.9
C-C: CCC[CH]N + [CH2]S(C)(=O)=O; 363.5
C-N: CCC[CH]CS(C)(=O)=O + amino radical, [NH2]; 356.2
C-C: [CH2]CC + CS(=O)(=O)C[CH]N; 329.2
C-S: [CH2]C(N)CCC + C[S](=O)=O; 307.1
C-S: CCCC(N)C[S](=O)=O + methyl radical, [CH3]; 300.8